Enthalpies of isomers, computed (isolated molecules, 298.15 K)

C14H22N4S2 (±1.3 kJ/mol):

| isomer | relative enthalpy (kJ/mol) |
| --- | --- |
| CN(C)[C@@H]1CC[C@@H]2CC[C@H](CSc3cnncn3)S[C@@H]21 | 0.0 |
| CN(C)[C@@H]1CC[C@@H]2CC[C@@H](CSc3cnncn3)S[C@H]21 | 2.9 |
| CN(C)[C@@H]1CC[C@@H]2CC[C@H](CSc3cnncn3)S[C@H]21 | 5.9 |
| CN(C)[C@@H]1CC[C@@H]2CC[C@@H](CSc3cnncn3)S[C@@H]21 | 7.3 |

C11H18N4OSSi (±3 kJ/mol):

| isomer | relative enthalpy (kJ/mol) |
| --- | --- |
| C[Si](C)(C)C(=O)/C(=C/c1nc[nH]n1)[C@@H]1CNSC1 | 0.0 |
| C[Si](C)(C)[C@@H]1CC[C@H]1/C(=N\O)Sc1nccnn1 | 221.4 |
| CS[C@@H]1N[C@@H](C#Cc2nnon2)C[C@H]1[Si](C)(C)C | 298.3 |